Relaxed molecules: computed positions (bohr); atoms in no particular order

atom x y z
C1 0.203 -0.448 1.279
C2 -0.504 -0.197 -1.167
O3 1.553 5.622 -4.362
O4 1.991 4.558 -0.290
O5 -1.877 -2.220 -1.893
H6 2.432 7.092 -3.738
H7 0.937 0.874 -4.757
N8 -2.076 -3.884 0.127
H9 -1.697 -2.993 5.928
C10 -0.853 -2.815 1.987
H11 -1.935 2.273 -3.983
C12 -0.117 1.707 -3.193
F13 1.746 -4.392 5.224
H14 -1.614 -5.965 4.344
H15 1.304 0.841 2.390
C16 -0.747 -4.108 4.481
C17 1.250 4.061 -2.375

Bonds of each atom but hydrogen, with their lengths:
C1: C2 2.558, C10 2.687, H15 2.027
C2: C1 2.558, O5 2.550, C12 2.807
O3: H6 1.823, C17 2.545
O4: C17 2.268
O5: C2 2.550, N8 2.625
N8: O5 2.625, C10 2.469
C10: C1 2.687, N8 2.469, C16 2.811
C12: C2 2.807, H7 2.062, H11 2.061, C17 2.842
F13: C16 2.617
C16: H9 2.059, C10 2.811, F13 2.617, H14 2.054
C17: O3 2.545, O4 2.268, C12 2.842

Double bond: O4=C17
Aromatic bonds: C1:C2, C1:C10, C2:O5, O5:N8, N8:C10

SMILES: O=C(O)Cc1cc(CF)no1

Atoms in the order of the SMILES: O4, C17, O3, C12, C2, C1, C10, C16, F13, N8, O5

---

atom x y z
H1 -4.192 -5.003 0.015
H2 4.230 3.879 2.456
H3 4.473 -4.257 -4.271
H4 -5.644 -0.263 -3.185
H5 -1.520 -1.673 -1.434
C6 0.362 0.451 1.479
H7 0.946 -1.140 2.654
C8 -2.008 -0.279 0.012
N9 -4.895 1.475 -3.100
H10 -0.077 2.041 2.713
H11 7.571 -0.397 0.433
C12 -4.861 -3.756 1.493
H13 -6.259 -4.492 2.786
H14 -5.880 2.921 -3.832
C15 3.354 -0.914 -1.833
H16 -4.651 -0.206 3.236
C17 7.035 1.249 1.516
H18 1.933 2.739 -1.455
C19 -3.969 -1.414 1.726
C20 3.938 -2.700 -3.122
H21 8.441 2.096 2.730
C22 -3.136 2.028 -1.310
O23 -2.512 4.187 -0.822
C24 4.722 2.223 1.355
C25 2.588 1.209 -0.234

Bonds of each atom but hydrogen, with their lengths:
C6: H7 2.062, C8 2.881, H10 2.060, C25 2.909
C8: H5 2.067, C6 2.881, C19 2.841, C22 2.888
N9: H4 1.894, H14 1.897, C22 2.570
C12: H1 2.046, H13 2.042, C19 2.517
C15: C20 2.279, C25 2.766
C17: H11 2.042, H21 2.042, C24 2.515
C19: C8 2.841, C12 2.517, H16 2.050
C20: H3 2.008, C15 2.279
C22: C8 2.888, N9 2.570, O23 2.300
O23: C22 2.300
C24: H2 2.049, C17 2.515, C25 2.847
C25: C6 2.909, C15 2.766, H18 2.064, C24 2.847

Double bonds: C12=C19, C17=C24, C22=O23
Triple bond: C15#C20

SMILES: C#C[C@H](C=C)C[C@@H](C=C)C(N)=O

Atoms in the order of the SMILES: C20, C15, C25, C24, C17, C6, C8, C19, C12, C22, N9, O23